Calculated geometry and vibrations (gas phase, Å, at the energy minimum):

**C[Si](C)(C)C/C=C/c1ccc(C(F)(F)F)cc1, C13H17F3Si**

34
C13H17F3Si
C 0.801 -2.302 2.293
Si 1.694 -0.706 2.657
C 0.525 0.508 3.464
C 3.159 -1.020 3.773
C 2.313 0.030 1.030
C 1.182 0.478 0.169
C 0.723 -0.184 -0.901
C -0.428 0.213 -1.720
C -1.401 1.115 -1.268
C -2.464 1.476 -2.076
C -2.583 0.935 -3.356
C -3.728 1.367 -4.218
F -4.897 1.296 -3.565
F -3.845 0.623 -5.321
F -3.593 2.642 -4.617
C -1.640 0.028 -3.816
C -0.576 -0.330 -2.998
H 0.006 -2.145 1.562
H 0.348 -2.713 3.196
H 1.483 -3.053 1.891
H 0.993 1.486 3.593
H -0.378 0.643 2.868
H 0.220 0.155 4.450
H 3.857 -1.725 3.320
H 3.703 -0.097 3.979
H 2.838 -1.437 4.728
H 2.970 0.872 1.267
H 2.916 -0.722 0.514
H 0.685 1.395 0.470
H 1.246 -1.079 -1.225
H -1.337 1.521 -0.268
H -3.212 2.168 -1.714
H -1.738 -0.400 -4.803
H 0.159 -1.038 -3.358

Vibrational wavenumbers, cm⁻¹: 5, 21, 26, 30, 56, 102, 128, 146, 150, 160, 165, 183, 201, 205, 212, 228, 261, 266, 325, 365, 403, 415, 424, 481, 513, 585, 596, 606, 642, 649, 677, 678, 693, 705, 714, 746, 768, 772, 809, 834, 849, 855, 864, 874, 883, 891, 974, 990, 991, 1034, 1045, 1092, 1127, 1156, 1172, 1177, 1204, 1205, 1240, 1288, 1289, 1296, 1315, 1333, 1344, 1359, 1362, 1442, 1453, 1458, 1461, 1461, 1470, 1472, 1478, 1558, 1620, 1665, 1694, 3021, 3026, 3027, 3027, 3075, 3108, 3109, 3110, 3111, 3111, 3113, 3136, 3144, 3181, 3189, 3204, 3216
Zero-point energy: 7.271 eV
Entropy at 298.15 K (vibrations below 60 cm^-1 counted as 60): 597.7 J/(mol K)
Rotational constants (GHz): 1.254, 0.126, 0.122

**C[Si](C)(C)C/C=C\c1ccc(C(F)(F)F)cc1, C13H17F3Si**

34
C13H17F3Si
C -0.189 1.271 -1.621
Si -0.866 -0.305 -2.356
C 0.019 -0.702 -3.953
C -2.701 -0.144 -2.660
C -0.592 -1.708 -1.119
C 0.861 -1.966 -0.900
C 1.652 -1.475 0.067
C 1.237 -0.616 1.192
C 0.142 -0.922 2.005
C -0.225 -0.087 3.051
C 0.508 1.066 3.305
C 0.087 2.000 4.399
F 1.133 2.619 4.959
F -0.730 2.963 3.942
F -0.572 1.368 5.375
C 1.616 1.376 2.523
C 1.976 0.535 1.481
H 0.886 1.191 -1.452
H -0.659 1.492 -0.661
H -0.364 2.120 -2.284
H -0.325 -1.649 -4.372
H -0.157 0.074 -4.699
H 1.096 -0.774 -3.798
H -2.913 0.665 -3.360
H -3.116 -1.062 -3.078
H -3.234 0.072 -1.732
H -1.107 -1.426 -0.201
H -1.080 -2.606 -1.506
H 1.351 -2.555 -1.667
H 2.714 -1.681 0.003
H -0.411 -1.834 1.832
H -1.069 -0.338 3.677
H 2.194 2.264 2.732
H 2.840 0.775 0.875

Vibrational wavenumbers, cm⁻¹: 8, 19, 25, 47, 64, 99, 122, 148, 160, 167, 172, 175, 195, 214, 226, 232, 272, 289, 312, 381, 404, 413, 478, 519, 534, 584, 596, 612, 638, 650, 677, 678, 699, 704, 721, 736, 754, 774, 793, 820, 834, 859, 863, 871, 879, 890, 980, 987, 996, 1003, 1037, 1090, 1126, 1158, 1171, 1174, 1203, 1205, 1220, 1274, 1288, 1288, 1295, 1330, 1341, 1358, 1427, 1439, 1456, 1458, 1460, 1462, 1470, 1472, 1477, 1557, 1618, 1665, 1684, 3025, 3026, 3026, 3042, 3107, 3107, 3108, 3110, 3110, 3111, 3112, 3140, 3162, 3180, 3193, 3209, 3211
Zero-point energy: 7.281 eV
Entropy at 298.15 K (vibrations below 60 cm^-1 counted as 60): 593.1 J/(mol K)
Rotational constants (GHz): 0.832, 0.182, 0.170

**CC=C=CCc1ccco1, C9H10O**

20
C9H10O
C -0.958 -2.061 2.785
C -1.940 -1.231 2.007
C -1.685 -0.707 0.836
C -1.401 -0.184 -0.329
C -0.778 1.181 -0.503
C 0.569 1.109 -1.129
C 1.056 1.481 -2.340
C 2.444 1.122 -2.348
C 2.688 0.560 -1.141
O 1.559 0.542 -0.383
H -0.016 -2.143 2.250
H -0.766 -1.617 3.761
H -1.352 -3.064 2.952
H -2.918 -1.065 2.446
H -1.597 -0.753 -1.231
H -0.712 1.674 0.466
H -1.408 1.796 -1.148
H 0.495 1.953 -3.127
H 3.156 1.263 -3.141
H 3.566 0.144 -0.685

Vibrational wavenumbers, cm⁻¹: 27, 42, 112, 133, 158, 210, 268, 323, 358, 528, 559, 611, 649, 685, 745, 771, 816, 852, 875, 898, 900, 927, 963, 1025, 1038, 1062, 1102, 1106, 1156, 1175, 1197, 1244, 1283, 1302, 1342, 1411, 1424, 1455, 1472, 1494, 1511, 1550, 1640, 2030, 3038, 3052, 3102, 3103, 3132, 3146, 3147, 3256, 3268, 3293
Zero-point energy: 4.461 eV
Entropy at 298.15 K (vibrations below 60 cm^-1 counted as 60): 413.5 J/(mol K)
Rotational constants (GHz): 3.171, 0.645, 0.558

**COCSSCB(O)O, C3H9BO3S2**

18
C3H9BO3S2
C -1.003 -2.015 0.080
O 0.253 -1.898 -0.564
C 1.326 -1.868 0.322
S 1.492 -0.331 1.292
S 2.068 1.014 -0.126
C 0.528 1.468 -0.985
B -0.597 2.156 -0.110
O -1.289 3.175 -0.690
O -0.937 1.773 1.149
H -1.230 -1.128 0.674
H -1.023 -2.894 0.730
H -1.747 -2.126 -0.701
H 1.257 -2.665 1.071
H 2.234 -1.975 -0.265
H 0.154 0.579 -1.492
H 0.865 2.162 -1.758
H -1.974 3.512 -0.107
H -0.377 1.061 1.481

Vibrational wavenumbers, cm⁻¹: 33, 47, 69, 114, 121, 166, 204, 215, 235, 342, 386, 436, 472, 519, 536, 614, 684, 691, 702, 814, 836, 926, 976, 1036, 1082, 1127, 1141, 1183, 1194, 1219, 1310, 1335, 1381, 1422, 1447, 1458, 1482, 1500, 1516, 3001, 3013, 3051, 3081, 3106, 3137, 3153, 3736, 3849
Zero-point energy: 3.726 eV
Entropy at 298.15 K (vibrations below 60 cm^-1 counted as 60): 447.4 J/(mol K)
Rotational constants (GHz): 1.531, 0.797, 0.658

**CC(C)c1cc(S)cc(C#N)c1, C10H11NS**

23
C10H11NS
C 0.668 1.690 1.831
C 0.403 1.581 0.330
C -0.781 2.455 -0.078
C 0.190 0.144 -0.085
C 1.045 -0.460 -1.002
C 0.865 -1.787 -1.399
S 1.923 -2.587 -2.557
C -0.188 -2.526 -0.872
C -1.047 -1.923 0.045
C -2.137 -2.681 0.591
N -3.018 -3.290 1.032
C -0.866 -0.599 0.440
H 1.519 1.078 2.127
H 0.873 2.724 2.106
H -0.200 1.359 2.402
H 1.290 1.941 -0.198
H -0.960 2.402 -1.151
H -1.691 2.137 0.432
H -0.595 3.495 0.189
H 1.865 0.114 -1.413
H 2.740 -1.549 -2.756
H -0.346 -3.555 -1.165
H -1.552 -0.162 1.152

Vibrational wavenumbers, cm⁻¹: 30, 92, 106, 114, 152, 163, 190, 234, 251, 272, 314, 326, 403, 405, 457, 473, 555, 576, 600, 629, 704, 833, 882, 890, 902, 910, 935, 935, 965, 976, 1012, 1097, 1141, 1148, 1173, 1204, 1269, 1289, 1336, 1350, 1369, 1405, 1424, 1462, 1476, 1493, 1498, 1511, 1516, 1624, 1638, 2282, 2719, 3035, 3036, 3039, 3110, 3115, 3119, 3121, 3171, 3199, 3200
Zero-point energy: 4.950 eV
Entropy at 298.15 K (vibrations below 60 cm^-1 counted as 60): 461.7 J/(mol K)
Rotational constants (GHz): 0.842, 0.629, 0.390

**C=C/C=C/c1cccc(C(F)F)c1, C11H10F2**

23
C11H10F2
C 4.296 -0.381 -1.654
C 3.062 -0.893 -1.748
C 1.939 -0.430 -0.960
C 0.705 -0.955 -1.067
C -0.483 -0.552 -0.314
C -1.648 -1.316 -0.430
C -2.798 -0.983 0.276
C -2.807 0.127 1.108
C -1.653 0.901 1.228
C -1.681 2.136 2.080
F -0.432 2.457 2.509
F -2.448 1.935 3.184
C -0.506 0.570 0.523
H 4.515 0.424 -0.965
H 5.107 -0.754 -2.260
H 2.869 -1.700 -2.447
H 2.137 0.371 -0.256
H 0.557 -1.768 -1.770
H -1.646 -2.183 -1.077
H -3.685 -1.592 0.179
H -3.693 0.389 1.668
H -2.081 3.008 1.563
H 0.373 1.189 0.630

Vibrational wavenumbers, cm⁻¹: 21, 35, 76, 111, 154, 168, 183, 278, 300, 340, 343, 432, 462, 524, 525, 555, 620, 646, 696, 708, 784, 839, 875, 918, 922, 933, 962, 970, 983, 998, 1016, 1031, 1098, 1113, 1131, 1183, 1191, 1201, 1270, 1296, 1314, 1317, 1344, 1352, 1392, 1407, 1457, 1482, 1522, 1629, 1652, 1658, 1690, 3085, 3142, 3147, 3154, 3161, 3177, 3197, 3206, 3212, 3246
Zero-point energy: 4.887 eV
Entropy at 298.15 K (vibrations below 60 cm^-1 counted as 60): 456.9 J/(mol K)
Rotational constants (GHz): 1.332, 0.393, 0.306